Proton affinities (calculated, isolated molecules, 298.15 K, machine-learned potential, ±0.5 kcal/mol):

O=C(O)CC(=O)O

| ion formed | atom | proton affinity (kcal/mol) |
| --- | --- | --- |
| O=C(O)CC(O)=[OH+] | O | 199.2 |

O=C(S)CC(=O)C1CO1

| ion formed | atom | proton affinity (kcal/mol) |
| --- | --- | --- |
| O=C(CC(=[OH+])S)C1CO1 | O | 202.3 |
| O=C(S)CC(=O)C1C[OH+]1 | O | 193.2 |
| O=C([SH2+])CC(=O)C1CO1 | S | 181.7 |

O=CCC(=O)C1CC1

| ion formed | atom | proton affinity (kcal/mol) |
| --- | --- | --- |
| O=CCC(=[OH+])C1CC1 | O | 209.0 |

O=CCC(=O)CCl

| ion formed | atom | proton affinity (kcal/mol) |
| --- | --- | --- |
| O=C(CCl)CC=[OH+] | O | 194.1 |
| O=CCC(=[OH+])CCl | O | 193.8 |

C#CC(C=O)=CC=C

| ion formed | atom | proton affinity (kcal/mol) |
| --- | --- | --- |
| C#CC(C=[OH+])=CC=C | O | 203.8 |

C#CCC(C=O)=CC=C

| ion formed | atom | proton affinity (kcal/mol) |
| --- | --- | --- |
| C#CCC(C=[OH+])=CC=C | O | 202.7 |

C=CC=C(C#N)C(=O)F

| ion formed | atom | proton affinity (kcal/mol) |
| --- | --- | --- |
| C=CC=C(C#[NH+])C(=O)F | N | 185.9 |
| C=CC=C(C#N)C(=[OH+])F | O | 178.4 |

C=CC=C(C)C=O

| ion formed | atom | proton affinity (kcal/mol) |
| --- | --- | --- |
| C=CC=C(C)C=[OH+] | O | 203.9 |

C=CC=C(C=O)B(O)O

| ion formed | atom | proton affinity (kcal/mol) |
| --- | --- | --- |
| C=CC=C(C=[OH+])B(O)O | O | 207.5 |
| C=CC=C(C=O)B(O)[OH2+] | O | 178.6 |

C=CC=C(C=O)C(C)=O

| ion formed | atom | proton affinity (kcal/mol) |
| --- | --- | --- |
| C=CC=C(C=O)C(C)=[OH+] | O | 211.8 |
| C=CC=C(C=[OH+])C(C)=O | O | 210.5 |

C=CC=C(C=O)C(C)C

| ion formed | atom | proton affinity (kcal/mol) |
| --- | --- | --- |
| C=CC=C(C=[OH+])C(C)C | O | 205.1 |

C=CC=C(C=O)C(F)F

| ion formed | atom | proton affinity (kcal/mol) |
| --- | --- | --- |
| C=CC=C(C=[OH+])C(F)F | O | 197.7 |